Geometry and vibrations (calculated, gas phase, Å, at the energy minimum)

C#CCOO, C3H4O2:

9
C3H4O2
C -1.1376 1.3676 -0.8534
C -0.7238 0.5244 -0.0989
C -0.1884 -0.5032 0.7971
O 0.7033 -1.3839 0.1364
O 1.8769 -0.6084 -0.1897
H -1.5105 2.1101 -1.5144
H 0.3098 -0.0423 1.6496
H -0.9863 -1.1528 1.1550
H 1.6566 -0.3113 -1.0818

Harmonic vibrations (cm^-1): 117, 203, 280, 323, 406, 608, 644, 689, 853, 939, 1016, 1074, 1290, 1380, 1387, 1473, 2177, 3062, 3117, 3462, 3752
Zero-point energy: 1.751 eV
Entropy at 298.15 K (vibrations below 60 cm^-1 counted as 60): 313.2 J/(mol K)
Rotational constants (GHz): 11.714, 3.468, 2.880

NN[C@]1(CSc2ccccn2)CS[C@H](NO)[C@H]1[N+](=O)[O-], C10H15N5O3S2:

35
C10H15N5O3S2
N 0.3726 1.7120 0.2120
N 0.9972 0.4959 0.6290
C 0.9487 -0.5136 -0.4320
C -0.4829 -0.8284 -0.8962
S -1.4387 -1.7090 0.3667
C -2.6341 -0.5309 0.9104
C -3.7067 -1.0389 1.6550
C -4.6591 -0.1542 2.1218
C -4.5296 1.2012 1.8238
C -3.4371 1.6018 1.0774
N -2.4919 0.7596 0.6318
C 1.6573 -1.7669 0.0844
S 3.4460 -1.5315 -0.0810
C 3.2887 -0.0659 -1.1823
N 3.6937 1.1746 -0.5554
O 5.0292 1.0412 -0.0958
C 1.8177 0.0569 -1.5709
N 1.5454 -0.6728 -2.8471
O 1.9550 -1.8211 -2.9449
O 0.8941 -0.0845 -3.6960
H -0.6281 1.6745 0.3872
H 0.7875 2.4647 0.7411
H 0.5255 0.1038 1.4398
H -0.4747 -1.4861 -1.7641
H -1.0170 0.0846 -1.1533
H -3.7813 -2.1003 1.8419
H -5.4984 -0.5144 2.6992
H -5.2558 1.9253 2.1599
H -3.2934 2.6434 0.8214
H 1.3652 -2.6334 -0.5067
H 1.4066 -1.9494 1.1277
H 3.9256 -0.2294 -2.0486
H 3.1123 1.2995 0.2702
H 5.0145 0.3015 0.5327
H 1.5457 1.0903 -1.7591

Harmonic vibrations (cm^-1): 17, 31, 36, 63, 79, 90, 112, 128, 144, 166, 178, 190, 213, 228, 260, 295, 326, 345, 356, 386, 399, 414, 436, 443, 469, 485, 514, 533, 588, 631, 666, 708, 733, 740, 746, 762, 770, 774, 793, 814, 863, 874, 893, 899, 916, 950, 982, 992, 1007, 1012, 1048, 1065, 1077, 1079, 1114, 1124, 1141, 1154, 1158, 1172, 1183, 1226, 1232, 1270, 1276, 1299, 1303, 1309, 1316, 1339, 1363, 1367, 1404, 1407, 1450, 1451, 1473, 1496, 1499, 1521, 1606, 1607, 1632, 1687, 3068, 3073, 3114, 3126, 3138, 3155, 3178, 3194, 3207, 3221, 3431, 3450, 3456, 3585, 3634
Zero-point energy: 7.397 eV
Entropy at 298.15 K (vibrations below 60 cm^-1 counted as 60): 595.8 J/(mol K)
Rotational constants (GHz): 0.573, 0.162, 0.155

C=Cc1cnnc([C@](C)(C#N)[C@@H](c2ccccc2S)C(F)(F)F)n1, C16H13F3N4S:

37
C16H13F3N4S
C 1.6716 -2.7827 3.0516
C 0.7598 -2.1844 3.8221
C -0.2075 -1.2186 3.2986
C -1.1198 -0.5648 4.1447
N -2.0088 0.3019 3.6946
N -2.0250 0.5729 2.3849
C -1.1426 -0.0486 1.6166
C -1.1543 0.2782 0.1213
C -2.2593 1.2732 -0.2432
C -1.4504 -0.9950 -0.5628
N -1.6978 -1.9927 -1.0931
C 0.2917 0.6919 -0.3204
C 0.5297 0.6183 -1.8124
C 0.0590 1.6071 -2.6797
C 0.2979 1.5437 -4.0467
C 1.0138 0.4799 -4.5764
C 1.4785 -0.5200 -3.7332
C 1.2427 -0.4642 -2.3602
S 1.9543 -1.7670 -1.3741
C 0.7492 2.0162 0.2722
F 2.0316 2.2289 -0.0274
F 0.0654 3.0879 -0.1481
F 0.6517 2.0037 1.6095
N -0.2337 -0.9473 2.0021
H 2.3714 -3.4902 3.4694
H 1.7268 -2.5661 1.9937
H 0.7058 -2.3918 4.8828
H -1.1353 -0.7519 5.2097
H -3.2246 0.8569 0.0302
H -2.2465 1.4591 -1.3140
H -2.1286 2.2040 0.2978
H 0.9582 -0.0364 0.1446
H -0.4826 2.4518 -2.2838
H -0.0732 2.3281 -4.6904
H 1.2057 0.4215 -5.6381
H 2.0262 -1.3617 -4.1309
H 0.7988 -2.3419 -1.0114

Harmonic vibrations (cm^-1): 19, 30, 50, 60, 73, 75, 93, 99, 127, 145, 161, 170, 188, 198, 213, 226, 236, 273, 281, 296, 302, 312, 372, 386, 404, 425, 435, 450, 452, 466, 523, 538, 544, 569, 584, 619, 634, 679, 700, 713, 736, 746, 763, 786, 816, 832, 877, 894, 911, 937, 948, 958, 974, 985, 986, 1010, 1010, 1018, 1063, 1068, 1080, 1084, 1127, 1143, 1150, 1168, 1183, 1187, 1206, 1220, 1243, 1266, 1287, 1298, 1312, 1330, 1352, 1373, 1410, 1428, 1433, 1463, 1477, 1500, 1505, 1512, 1561, 1592, 1616, 1639, 1679, 2285, 2681, 3074, 3075, 3156, 3157, 3178, 3182, 3190, 3193, 3201, 3212, 3226, 3258
Zero-point energy: 7.211 eV
Entropy at 298.15 K (vibrations below 60 cm^-1 counted as 60): 646.6 J/(mol K)
Rotational constants (GHz): 0.362, 0.187, 0.162

C=C[C@H](CC(=O)O)OC/C=C/P(C)C, C10H17O3P:

31
C10H17O3P
C 2.1034 1.3472 -3.6211
C 2.0742 1.0431 -2.3253
C 1.0656 1.5979 -1.3665
C 1.7206 2.3934 -0.2528
C 0.6666 3.0240 0.6181
O -0.3229 3.5731 0.2107
O 0.9613 2.9330 1.9288
O 0.3550 0.5577 -0.7096
C -0.6128 -0.0529 -1.5324
C -1.3322 -1.1215 -0.7794
C -1.0950 -1.4600 0.4896
P -2.0338 -2.7729 1.3123
C -2.4952 -1.8742 2.8497
C -0.6297 -3.7498 1.9901
H 1.3763 2.0245 -4.0505
H 2.8519 0.9361 -4.2827
H 2.7999 0.3566 -1.9023
H 0.3612 2.2458 -1.8991
H 2.3253 3.1955 -0.6776
H 2.3658 1.7509 0.3424
H 0.2422 3.3770 2.3964
H -1.3329 0.6999 -1.8792
H -0.1437 -0.4842 -2.4251
H -2.1025 -1.6416 -1.3400
H -0.3204 -0.9314 1.0391
H -2.9170 -2.5790 3.5660
H -3.2527 -1.1265 2.6208
H -1.6337 -1.3813 3.3032
H -1.0114 -4.4940 2.6889
H -0.1239 -4.2715 1.1794
H 0.0906 -3.1147 2.5082

Harmonic vibrations (cm^-1): 12, 25, 32, 55, 66, 75, 80, 93, 165, 182, 197, 207, 226, 244, 258, 287, 310, 329, 362, 396, 433, 514, 563, 598, 642, 690, 693, 721, 722, 751, 803, 832, 890, 891, 910, 940, 943, 955, 968, 981, 997, 1021, 1046, 1088, 1108, 1143, 1169, 1197, 1228, 1253, 1270, 1288, 1313, 1314, 1320, 1330, 1347, 1364, 1419, 1436, 1466, 1466, 1468, 1470, 1476, 1482, 1508, 1682, 1693, 1818, 2978, 3010, 3024, 3024, 3026, 3070, 3111, 3111, 3128, 3129, 3130, 3133, 3142, 3147, 3156, 3237, 3764
Zero-point energy: 6.977 eV
Entropy at 298.15 K (vibrations below 60 cm^-1 counted as 60): 568.7 J/(mol K)
Rotational constants (GHz): 0.776, 0.282, 0.232